Computed forces (eV/Å, ±0.009) and positions (Å), distorted molecules. Atoms in the order of the SMILES, hydrogens last

# C/N=C(/CF)Cc1ccc(C#N)cc1

Energy above the relaxed shape: 0.23 eV

atom  Fx (eV/Å)  Fy (eV/Å)  Fz (eV/Å)  x (Å)  y (Å)  z (Å)
C1    5.72       -0.16      0.80       -3.26  1.18   0.59
N2    -0.83      0.11       0.14       -2.59  1.00   -0.72
C3    -0.13      0.04       0.26       -1.73  0.09   -0.96
C4    0.08       0.09       -0.04      -1.14  0.11   -2.35
F5    -0.01      0.00       0.03       -0.97  -1.18  -2.83
C6    -0.01      -0.06      -0.01      -1.16  -0.96  -0.04
C7    -0.03      0.01       0.01       0.27   -0.64  0.30
C8    0.02       -0.01      -0.01      0.57   0.37   1.21
C9    0.03       0.01       0.00       1.89   0.69   1.51
C10   0.00       0.02       0.02       2.93   0.00   0.88
C11   -0.01      -0.01      0.01       4.29   0.32   1.19
N12   0.00       0.00       -0.01      5.39   0.59   1.44
C13   -0.02      -0.01      -0.01      2.64   -1.01  -0.04
C14   0.02       0.01       0.01       1.32   -1.33  -0.32
H15   -0.68      0.50       -0.48      -2.91  0.41   1.34
H16   -3.48      0.09       -0.45      -4.25  1.21   0.49
H17   -0.65      -0.61      -0.28      -2.86  2.15   0.98
H18   0.01       -0.01      0.01       -1.81  0.65   -3.02
H19   0.00       0.00       -0.01      -0.16  0.58   -2.34
H20   0.00       0.00       0.02       -1.21  -1.92  -0.55
H21   -0.01      0.01       0.01       -1.75  -1.04  0.87
H22   -0.02      0.01       0.01       -0.23  0.91   1.69
H23   -0.01      -0.01      -0.01      2.12   1.47   2.22
H24   0.00       0.00       0.00       3.45   -1.54  -0.52
H25   0.00       -0.01      -0.01      1.10   -2.10  -1.04

# C=C(C)COC(=O)/C=C/Oc1ccccc1

Energy above the relaxed shape: 0.62 eV

atom  Fx (eV/Å)  Fy (eV/Å)  Fz (eV/Å)  x (Å)  y (Å)  z (Å)
C1    0.30       1.55       0.43       -2.82  -2.96  4.16
C2    -0.11      -1.62      -0.94      -2.92  -2.50  2.92
C3    1.78       0.65       0.65       -3.56  -3.34  1.80
C4    0.16       0.13       0.29       -2.36  -1.19  2.52
O5    -0.33      -0.06      0.17       -1.44  -1.39  1.42
C6    -0.39      2.84       1.54       -0.96  -0.26  0.90
O7    0.54       -2.61      -1.17      -1.24  0.88   1.36
C8    0.98       1.62       -1.80      -0.01  -0.52  -0.16
C9    -0.80      -2.71      1.05       0.57   0.56   -0.82
O10   -0.21      0.66       0.67       1.40   0.33   -1.87
C11   -0.22      -0.65      -1.33      2.18   1.42   -2.25
C12   -0.13      -0.43      -0.54      2.75   2.29   -1.32
C13   0.05       0.25       1.89       3.55   3.31   -1.80
C14   2.05       3.00       0.63       3.79   3.43   -3.15
C15   -2.22      -3.30      -1.74      3.25   2.60   -4.04
C16   2.24       3.38       2.46       2.40   1.51   -3.63
H17   -0.08      -0.46      -0.31      -2.38  -2.31  4.94
H18   -0.26      -0.73      0.12       -3.26  -3.87  4.48
H19   -0.26      -0.14      0.08       -3.97  -4.27  2.16
H20   -0.01      -0.15      0.35       -2.81  -3.55  1.02
H21   -1.26      0.45       -0.48      -4.25  -2.73  1.29
H22   -0.02      -0.01      -0.17      -1.84  -0.71  3.35
H23   -0.15      0.30       -0.17      -3.15  -0.53  2.18
H24   0.10       0.38       0.12       0.15   -1.55  -0.49
H25   -0.05      0.13       0.00       0.39   1.58   -0.52
H26   0.13       0.27       0.23       2.56   2.10   -0.28
H27   -0.25      -0.43      -0.74      4.00   4.00   -1.06
H28   -0.72      -0.97      0.26       4.45   4.28   -3.49
H29   0.14       0.20       -0.01      3.42   2.69   -5.10
H30   -0.99      -1.53      -1.54      1.96   0.87   -4.29

# COc1ccc(CC(=O)C(=O)CC#N)cc1

Energy above the relaxed shape: 2.05 eV

atom  Fx (eV/Å)  Fy (eV/Å)  Fz (eV/Å)  x (Å)  y (Å)  z (Å)
C1    0.00       0.02       0.02       -4.38  0.49   -0.85
O2    0.02       -0.03      0.00       -3.57  -0.66  -0.96
C3    -0.03      0.09       0.03       -2.23  -0.46  -1.01
C4    0.04       0.04       -0.07      -1.44  -1.62  -1.13
C5    0.39       -0.14      0.00       -0.07  -1.52  -1.19
C6    -2.42      1.31       0.87       0.56   -0.27  -1.15
C7    3.42       -7.33      -5.75      1.95   0.03   -0.96
C8    0.00       1.11       2.82       2.58   -0.54  0.19
O9    -0.24      0.15       -0.89      3.06   -1.61  0.50
C10   0.65       -0.17      1.10       2.44   0.53   1.28
O11   -0.09      0.01       0.03       2.24   1.69   0.99
C12   -0.04      0.14       0.13       2.60   0.02   2.70
C13   -0.01      0.00       0.08       2.47   1.07   3.69
N14   0.00       -0.02      -0.04      2.37   1.91   4.49
C15   -1.00      -0.05      -0.11      -0.22  0.87   -1.02
C16   -0.09      0.11       -0.13      -1.61  0.78   -0.96
H17   -0.01      -0.01      -0.01      -4.17  1.04   0.07
H18   0.00       0.00       0.00       -5.41  0.12   -0.82
H19   0.00       0.00       -0.01      -4.25  1.15   -1.71
H20   0.04       0.02       -0.02      -1.94  -2.58  -1.17
H21   0.02       0.01       0.03       0.53   -2.42  -1.28
H22   0.52       2.59       -0.22      2.39   0.82   -1.43
H23   -1.13      2.19       2.08       2.50   -0.90  -1.89
H24   -0.01      0.00       0.00       1.84   -0.76  2.87
H25   0.00       0.01       -0.02      3.56   -0.48  2.78
H26   -0.02      -0.05      0.07       0.25   1.84   -0.97
H27   -0.04      0.00       -0.01      -2.19  1.69   -0.87

# C=C(C)CC(=S)SC

Energy above the relaxed shape: 3.44 eV

atom  Fx (eV/Å)  Fy (eV/Å)  Fz (eV/Å)  x (Å)  y (Å)  z (Å)
C1    -3.67      0.87       -1.53      1.82   1.61   0.20
C2    4.55       0.32       0.99       1.05   0.94   -0.77
C3    -4.83      -2.62      2.72       1.75   0.00   -1.78
C4    -2.73      2.11       6.73       -0.38  0.94   -0.87
C5    3.29       6.07       2.03       -1.17  -0.18  -0.06
S6    -1.77      -8.66      -4.95      -1.34  -1.51  -0.65
S7    -0.38      0.74       1.37       -1.34  -0.02  1.65
C8    -3.14      5.05       0.85       -1.99  -1.67  2.13
H9    0.27       -0.20      0.09       2.89   1.62   0.16
H10   1.12       -1.90      -0.89      1.28   2.44   0.83
H11   2.81       0.16       -0.02      2.73   -0.16  -1.58
H12   0.33       -0.44      0.63       1.41   0.16   -2.82
H13   1.20       2.90       -2.42      1.26   -1.16  -1.22
H14   -1.20      -0.01      -3.29      -0.80  1.06   -1.77
H15   0.80       -0.20      -1.35      -0.78  1.79   -0.20
H16   4.10       -4.21      -1.33      -1.33  -2.35  1.96
H17   -0.39      -0.20      -0.02      -2.90  -1.84  1.58
H18   -0.36      0.21       0.41       -2.13  -1.60  3.19